Heats of reaction, computed (gas phase, 298.15 K, ±0.8 kcal/mol)

| reaction | type | ΔH (kcal/mol) | ΔG (kcal/mol) |
| --- | --- | --- | --- |
| CN(CCCO)CC(O)O → CN(C=CO)CCCO + water, O | reverse of the addition of water to the C=C bond | 11.1 | 0.5 |
| CN(CCCO)C1CC=CCC1O → CN(C=CO)CCCO + 1,3-butadiene, C=CC=C | reverse of the Diels-Alder reaction with 1,3-butadiene | 37.0 | 21.8 |
| CN(C=CO)C(Cl)CCO + hydrogen chloride, Cl → CN(C=CO)CCCO + chlorine, ClCl | reverse of the chlorination of a saturated carbon | 31.8 | 32.6 |
| 1-propanol, CCCO + CN(C)C=CO → CN(C=CO)CCCO + methane, C | reverse of the exchange of groups with methane | -6.4 | -2.6 |
| CN(CCCO)C(O)CO → CN(C=CO)CCCO + water, O | reverse of the addition of water to the C=C bond | 10.1 | -2.0 |
| CN(CCCO)C(Br)C(O)Br → CN(C=CO)CCCO + bromine, BrBr | reverse of the addition of bromine to the C=C bond | 26.4 | 16.4 |
| CN(CCCO)CC(O)Cl → CN(C=CO)CCCO + hydrogen chloride, Cl | reverse of the addition of hydrogen chloride to the C=C bond | 13.2 | 2.2 |
| CN(C=CO)CCC=O + hydrogen, [H][H] → CN(C=CO)CCCO | reverse of the loss of hydrogen from the alcohol | -19.0 | -9.0 |
| CN(C=CO)Cc1ccc([N+](=O)[O-])c(Cl)c1 + hydrogen chloride, Cl → CN(C=CO)Cc1ccc([N+](=O)[O-])cc1 + chlorine, ClCl | reverse of the chlorination of the aromatic ring | 22.2 | 21.6 |
| CN(C=CO)Cc1ccc([N+](=O)[O-])c([N+](=O)[O-])c1 + water, O → CN(C=CO)Cc1ccc([N+](=O)[O-])cc1 + nitric acid, O[N+](=O)[O-] | reverse of the nitration of the aromatic ring with nitric acid | 18.4 | 16.6 |
| CN(Cc1ccc([N+](=O)[O-])cc1)CC(O)O → CN(C=CO)Cc1ccc([N+](=O)[O-])cc1 + water, O | reverse of the addition of water to the C=C bond | 14.0 | 2.3 |
| CN(Cc1ccc([N+](=O)[O-])cc1)CC(O)Cl → CN(C=CO)Cc1ccc([N+](=O)[O-])cc1 + hydrogen chloride, Cl | reverse of the addition of hydrogen chloride to the C=C bond | 13.3 | 2.1 |
| CN(Cc1ccc([N+](=O)[O-])cc1)C(Cl)CO → CN(C=CO)Cc1ccc([N+](=O)[O-])cc1 + hydrogen chloride, Cl | reverse of the addition of hydrogen chloride to the C=C bond | 14.3 | 3.3 |
| O=[N+]([O-])c1ccc(CN(C=CO)CCl)cc1 + hydrogen chloride, Cl → CN(C=CO)Cc1ccc([N+](=O)[O-])cc1 + chlorine, ClCl | reverse of the chlorination of a saturated carbon | 32.9 | 32.2 |
| CN(C=CO)C(Cl)c1ccc([N+](=O)[O-])cc1 + hydrogen chloride, Cl → CN(C=CO)Cc1ccc([N+](=O)[O-])cc1 + chlorine, ClCl | reverse of the chlorination of a saturated carbon | 32.6 | 31.8 |
| CN(C=CO)Cc1ccc([N+](=O)[O-])cc1Cl + hydrogen chloride, Cl → CN(C=CO)Cc1ccc([N+](=O)[O-])cc1 + chlorine, ClCl | reverse of the chlorination of the aromatic ring | 28.2 | 27.3 |